Computed forces (±0.009 eV/Å), one bond to hydrogen stretched or pressed. Atoms in the order of the SMILES, hydrogens last

molecule	bond	relaxed length (Å)	length (Å)	force on H, away from its neighbour (eV/Å)	energy above the relaxed shape (eV)
CC#CCC(=O)O/N=C/C(C)C	C9–H18	1.087	0.955	6.560	0.380